Conformers (calculated, isolated molecules, atoms numbered as in the SMILES, hydrogens last, ±0.1 kcal/mol)

Cc1ccc(/N=C\C=C/c2ccccc2)cc1

| conformer | shape | ΔE (kcal/mol) |
| --- | --- | --- |
| 1 | C4-C5-N6-C7 -128°; N6-C7-C8-C9 -169°; C8-C9-C10-C11 37° | 0.00 |
| 2 | C4-C5-N6-C7 92°; N6-C7-C8-C9 -180°; C8-C9-C10-C11 95° | 2.48 |
| 3 | C4-C5-N6-C7 56°; N6-C7-C8-C9 51°; C8-C9-C10-C11 -136° | 2.73 |

Cc1ccc(/N=C\C=C\c2ccccc2)cc1

| conformer | shape | ΔE (kcal/mol) |
| --- | --- | --- |
| 1 | C4-C5-N6-C7 -117°; N6-C7-C8-C9 -179°; C8-C9-C10-C11 -3° | 0.00 |
| 2 | C4-C5-N6-C7 117°; N6-C7-C8-C9 179°; C8-C9-C10-C11 177° | 0.00 |
| 3 | C4-C5-N6-C7 -82°; N6-C7-C8-C9 -179°; C8-C9-C10-C11 2° | 0.16 |
| 4 | C4-C5-N6-C7 -95°; N6-C7-C8-C9 180°; C8-C9-C10-C11 -6° | 0.21 |
| 5 | C4-C5-N6-C7 -108°; N6-C7-C8-C9 20°; C8-C9-C10-C11 179° | 4.08 |

CC(=O)OC(=C=O)CCCl

| conformer | shape | ΔE (kcal/mol) |
| --- | --- | --- |
| 1 | C1-C2-O4-C5 178°; C2-O4-C5-C6 109°; O4-C5-C8-C9 -62°; C5-C8-C9-Cl10 -67° | 0.00 |
| 2 | C1-C2-O4-C5 179°; C2-O4-C5-C6 110°; O4-C5-C8-C9 -59°; C5-C8-C9-Cl10 -66° | 0.00 |
| 3 | C1-C2-O4-C5 -177°; C2-O4-C5-C6 -103°; O4-C5-C8-C9 65°; C5-C8-C9-Cl10 -175° | 0.25 |
| 4 | C1-C2-O4-C5 -172°; C2-O4-C5-C6 -86°; O4-C5-C8-C9 -65°; C5-C8-C9-Cl10 78° | 0.48 |
| 5 | C1-C2-O4-C5 -172°; C2-O4-C5-C6 -113°; O4-C5-C8-C9 58°; C5-C8-C9-Cl10 -75° | 0.89 |

C=CCOC/C=C\c1ccc(N)cc1

| conformer | shape | ΔE (kcal/mol) |
| --- | --- | --- |
| 1 | C1-C2-C3-O4 118°; C2-C3-O4-C5 -73°; C3-O4-C5-C6 -77°; O4-C5-C6-C7 115°; C6-C7-C8-C9 -135° | 0.00 |
| 2 | C1-C2-C3-O4 -123°; C2-C3-O4-C5 70°; C3-O4-C5-C6 174°; O4-C5-C6-C7 98°; C6-C7-C8-C9 -37° | 0.91 |
| 3 | C1-C2-C3-O4 124°; C2-C3-O4-C5 -69°; C3-O4-C5-C6 -176°; O4-C5-C6-C7 -149°; C6-C7-C8-C9 149° | 1.17 |
| 4 | C1-C2-C3-O4 128°; C2-C3-O4-C5 177°; C3-O4-C5-C6 -179°; O4-C5-C6-C7 94°; C6-C7-C8-C9 147° | 1.20 |
| 5 | C1-C2-C3-O4 128°; C2-C3-O4-C5 178°; C3-O4-C5-C6 -178°; O4-C5-C6-C7 -147°; C6-C7-C8-C9 148° | 1.55 |

c1ccc(NC[C@@H]2CC[C@@H]3CCCC[C@@H]3C2)cc1

| conformer | shape | ΔE (kcal/mol) |
| --- | --- | --- |
| 1 | C3-C4-N5-C6 26°; C4-N5-C6-C7 61°; N5-C6-C7-C8 -177°; C6 on C7 equatorial; C11 on C10 axial; C14 on C15 equatorial; C9 on C10 equatorial; C16 on C15 axial | 0.00 |
| 2 | C3-C4-N5-C6 -159°; C4-N5-C6-C7 63°; N5-C6-C7-C8 -175°; C6 on C7 equatorial; C11 on C10 axial; C14 on C15 equatorial; C9 on C10 equatorial; C16 on C15 axial | 0.01 |
| 3 | C3-C4-N5-C6 16°; C4-N5-C6-C7 -89°; N5-C6-C7-C8 -65°; C6 on C7 equatorial; C11 on C10 axial; C14 on C15 equatorial; C9 on C10 equatorial; C16 on C15 axial | 0.51 |
| 4 | C3-C4-N5-C6 -166°; C4-N5-C6-C7 174°; N5-C6-C7-C8 -68°; C6 on C7 equatorial; C11 on C10 axial; C14 on C15 equatorial; C9 on C10 equatorial; C16 on C15 axial | 0.62 |
| 5 | C3-C4-N5-C6 -157°; C4-N5-C6-C7 84°; N5-C6-C7-C8 -65°; C6 on C7 equatorial; C11 on C10 axial; C14 on C15 equatorial; C9 on C10 equatorial; C16 on C15 axial | 1.45 |

c1ccc(NC[C@@H]2CC[C@H]3CCCC[C@H]3C2)cc1

| conformer | shape | ΔE (kcal/mol) |
| --- | --- | --- |
| 1 | C3-C4-N5-C6 -158°; C4-N5-C6-C7 62°; N5-C6-C7-C8 -175°; C6 on C7 equatorial; C11 on C10 equatorial; C14 on C15 axial; C9 on C10 axial; C16 on C15 equatorial | 0.00 |
| 2 | C3-C4-N5-C6 -162°; C4-N5-C6-C7 176°; N5-C6-C7-C8 -172°; C6 on C7 equatorial; C11 on C10 equatorial; C14 on C15 axial; C9 on C10 axial; C16 on C15 equatorial | 0.57 |
| 3 | C3-C4-N5-C6 163°; C4-N5-C6-C7 -172°; N5-C6-C7-C8 -171°; C6 on C7 equatorial; C11 on C10 equatorial; C14 on C15 axial; C9 on C10 axial; C16 on C15 equatorial | 0.71 |
| 4 | C3-C4-N5-C6 24°; C4-N5-C6-C7 84°; N5-C6-C7-C8 -64°; C6 on C7 equatorial; C11 on C10 equatorial; C14 on C15 axial; C9 on C10 axial; C16 on C15 equatorial | 1.57 |
| 5 | C3-C4-N5-C6 -163°; C4-N5-C6-C7 87°; N5-C6-C7-C8 60°; C6 on C7 equatorial; C11 on C10 equatorial; C14 on C15 axial; C9 on C10 axial; C16 on C15 equatorial | 1.91 |